Computed bond strengths (isolated molecules, 298.15 K, some bonds left out, ±0.6 kcal/mol)

**C=CCNC(=O)c1cccc(N(C)C)c1**

bond	radicals formed	bond dissociation enthalpy (kcal/mol)
C-H	C=CCNC(=O)c1c[c]cc(N(C)C)c1 + [H] (hydrogen atom)	112.3
C-H	C=CCNC(=O)c1[c]ccc(N(C)C)c1 + [H] (hydrogen atom)	111.9
C-H	C=CCNC(=O)c1cc[c]c(N(C)C)c1 + [H] (hydrogen atom)	111.4
C-H	[CH]=CCNC(=O)c1cccc(N(C)C)c1 + [H] (hydrogen atom)	110.9
C-H	C=CCNC(=O)c1[c]c(N(C)C)ccc1 + [H] (hydrogen atom)	110.2
C-H	C=[C]CNC(=O)c1cccc(N(C)C)c1 + [H] (hydrogen atom)	108.9
N-H	C=CC[N]C(=O)c1cccc(N(C)C)c1 + [H] (hydrogen atom)	106.4
C-C	C=CCN[C]=O + CN(C)c1c[c]ccc1	101.5
C-N	C=CC[NH] + CN(C)c1cccc([C]=O)c1	96.4
C-N	C=CCNC(=O)c1c[c]ccc1 + C[N]C	95.3
C-C	[CH]=C (vinyl radical) + [CH2]NC(=O)c1cccc(N(C)C)c1	93.2
C-H	[CH2]N(C)c1cccc(C(=O)NCC=C)c1 + [H] (hydrogen atom)	90.6
C-N	[CH2]C=C (allyl radical) + CN(C)c1cccc(C([NH])=O)c1	79.4
C-H	C=C[CH]NC(=O)c1cccc(N(C)C)c1 + [H] (hydrogen atom)	78.8
C-N	C=CCNC(=O)c1cccc([N]C)c1 + [CH3] (methyl radical)	70.5

**Cn1nnc(CO)n1**

bond	radicals formed	bond dissociation enthalpy (kcal/mol)
C-C	Cn1n[c]nn1 + [CH2]O	109.4
O-H	Cn1nnc(C[O])n1 + [H] (hydrogen atom)	107.0
C-N	[CH3] (methyl radical) + OCC1=N[N]N=N1	99.6
C-H	[CH2]n1nnc(CO)n1 + [H] (hydrogen atom)	96.1
C-H	Cn1nnc([CH]O)n1 + [H] (hydrogen atom)	84.2
C-O	[CH2]c1nnn(C)n1 + [OH] (hydroxyl radical)	84.2

**N#Cc1ccc(CSCCc2ccccc2)cc1**

bond	radicals formed	bond dissociation enthalpy (kcal/mol)
C-C	[C]#N + [c]1ccc(CSCCc2ccccc2)cc1	134.4
C-H	N#Cc1[c]cc(CSCCc2ccccc2)cc1 + [H] (hydrogen atom)	114.3
C-H	N#Cc1c[c]c(CSCCc2ccccc2)cc1 + [H] (hydrogen atom)	113.9
C-H	N#Cc1ccc(CSCCc2cc[c]cc2)cc1 + [H] (hydrogen atom)	113.0
C-H	N#Cc1ccc(CSCCc2c[c]ccc2)cc1 + [H] (hydrogen atom)	112.5
C-H	N#Cc1ccc(CSCCc2[c]cccc2)cc1 + [H] (hydrogen atom)	112.5
C-C	[CH2]CSCc1ccc(C#N)cc1 + [c]1ccccc1 (phenyl radical)	103.4
C-C	N#Cc1cc[c]cc1 + [CH2]SCCc1ccccc1	98.2
C-H	N#Cc1ccc(CS[CH]Cc2ccccc2)cc1 + [H] (hydrogen atom)	93.0
C-H	N#Cc1ccc(CSC[CH]c2ccccc2)cc1 + [H] (hydrogen atom)	87.3
C-H	N#Cc1ccc([CH]SCCc2ccccc2)cc1 + [H] (hydrogen atom)	82.6
C-S	N#Cc1ccc(C[S])cc1 + [CH2]Cc1ccccc1	77.9
C-C	[CH2]SCc1ccc(C#N)cc1 + [CH2]c1ccccc1 (benzyl radical)	72.8
C-S	[CH2]c1ccc(C#N)cc1 + [S]CCc1ccccc1	63.3

**C#CCOC(=O)C(O)c1ccccc1**

bond	radicals formed	bond dissociation enthalpy (kcal/mol)
C-H	[C]#CCOC(=O)C(O)c1ccccc1 + [H] (hydrogen atom)	133.9
C-C	[C]#C + [CH2]OC(=O)C(O)c1ccccc1	121.6
C-H	C#CCOC(=O)C(O)c1[c]cccc1 + [H] (hydrogen atom)	113.1
C-H	C#CCOC(=O)C(O)c1cc[c]cc1 + [H] (hydrogen atom)	112.9
C-H	C#CCOC(=O)C(O)c1c[c]ccc1 + [H] (hydrogen atom)	112.6
O-H	C#CCOC(=O)C([O])c1ccccc1 + [H] (hydrogen atom)	110.3
C-O	C#CC[O] + O=[C]C(O)c1ccccc1	101.8
C-H	C#C[CH]OC(=O)C(O)c1ccccc1 + [H] (hydrogen atom)	88.1
C-C	C#CCOC(=O)[CH]O + [c]1ccccc1 (phenyl radical)	87.6
C-O	C#CCOC(=O)[CH]c1ccccc1 + [OH] (hydroxyl radical)	79.4
C-C	C#CCO[C]=O + O[CH]c1ccccc1	78.5
C-H	C#CCOC(=O)[C](O)c1ccccc1 + [H] (hydrogen atom)	76.6

**O=C(O)CCC(=O)Cc1ccccc1**

bond	radicals formed	bond dissociation enthalpy (kcal/mol)
C-H	O=C(O)CCC(=O)Cc1cc[c]cc1 + [H] (hydrogen atom)	113.0
C-H	O=C(O)CCC(=O)Cc1[c]cccc1 + [H] (hydrogen atom)	112.9
C-H	O=C(O)CCC(=O)Cc1c[c]ccc1 + [H] (hydrogen atom)	112.7
O-H	[O]C(=O)CCC(=O)Cc1ccccc1 + [H] (hydrogen atom)	110.4
C-O	O=[C]CCC(=O)Cc1ccccc1 + [OH] (hydroxyl radical)	110.3
C-C	[CH2]C(=O)CCC(=O)O + [c]1ccccc1 (phenyl radical)	97.5
C-H	O=C(O)[CH]CC(=O)Cc1ccccc1 + [H] (hydrogen atom)	94.8
C-C	O=[C]O + [CH2]CC(=O)Cc1ccccc1	94.4
C-H	O=C(O)C[CH]C(=O)Cc1ccccc1 + [H] (hydrogen atom)	93.9
C-C	[CH2]CC(=O)O + O=[C]Cc1ccccc1	86.1
C-H	O=C(O)CCC(=O)[CH]c1ccccc1 + [H] (hydrogen atom)	84.3
C-C	[CH2]C(=O)O + [CH2]C(=O)Cc1ccccc1	82.3
C-C	O=[C]CCC(=O)O + [CH2]c1ccccc1 (benzyl radical)	73.3

**O=C1CC(=O)N(c2ccc(Cl)cc2)C(=O)N1**

bond	radicals formed	bond dissociation enthalpy (kcal/mol)
N-H	O=C1CC(=O)N(c2ccc(Cl)cc2)C(=O)[N]1 + [H] (hydrogen atom)	118.9
C-N	O=C1CC(=O)NC(=O)[N]1 + Clc1cc[c]cc1	115.1
C-H	O=C1CC(=O)N(c2c[c]c(Cl)cc2)C(=O)N1 + [H] (hydrogen atom)	115.0
C-H	O=C1CC(=O)N(c2[c]cc(Cl)cc2)C(=O)N1 + [H] (hydrogen atom)	114.5
C-Cl	O=C1CC(=O)N(c2cc[c]cc2)C(=O)N1 + [Cl] (chlorine atom)	96.9
C-H	O=C1[CH]C(=O)N(c2ccc(Cl)cc2)C(=O)N1 + [H] (hydrogen atom)	91.5

**CN(C)c1cnccc1-c1ccccc1**

bond	radicals formed	bond dissociation enthalpy (kcal/mol)
C-C	CN(C)c1[c]ccnc1 + [c]1ccccc1 (phenyl radical)	114.7
C-H	CN(C)c1cnccc1-c1cc[c]cc1 + [H] (hydrogen atom)	112.8
C-H	CN(C)c1cnccc1-c1[c]cccc1 + [H] (hydrogen atom)	112.8
C-H	CN(C)c1cnccc1-c1c[c]ccc1 + [H] (hydrogen atom)	112.6
C-H	CN(C)c1cnc[c]c1-c1ccccc1 + [H] (hydrogen atom)	112.6
C-H	CN(C)c1cn[c]cc1-c1ccccc1 + [H] (hydrogen atom)	107.8
C-H	CN(C)c1[c]nccc1-c1ccccc1 + [H] (hydrogen atom)	105.3
C-N	C[N]C + [c]1cnccc1-c1ccccc1	92.9
C-H	[CH2]N(C)c1cnccc1-c1ccccc1 + [H] (hydrogen atom)	91.2
C-N	[CH3] (methyl radical) + C[N]c1cnccc1-c1ccccc1	70.0

**C#CN1CCC(C(C)(C)C)C1**

bond	radicals formed	bond dissociation enthalpy (kcal/mol)
C-N	[C]#C + CC(C)(C)C1CC[N]C1	112.5
C-H	[C]#CN1CCC(C(C)(C)C)C1 + [H] (hydrogen atom)	111.4
C-H	C#CN1CCC(C([CH2])(C)C)C1 + [H] (hydrogen atom)	101.6
C-H	C#CN1C[CH]C(C(C)(C)C)C1 + [H] (hydrogen atom)	97.3
C-H	C#CN1CC[C](C(C)(C)C)C1 + [H] (hydrogen atom)	95.4
C-H	C#CN1[CH]CC(C(C)(C)C)C1 + [H] (hydrogen atom)	91.6
C-H	C#CN1[CH]C(C(C)(C)C)CC1 + [H] (hydrogen atom)	90.7
C-C	C#CN1CCC([C](C)C)C1 + [CH3] (methyl radical)	86.7
C-C	C#CN1C[CH]CC1 + C[C](C)C (tert-butyl radical)	83.4